## Conformers, calculated (gas phase, atoms numbered as in the SMILES, hydrogens last, from a machine-learned potential, ±0.1 kcal/mol)

### c1cncc(SC[C@@H]2NC[C@@H]2CS[C@H]2CC[C@@H]3CSCC[C@H]32)c1

conformer	shape	energy above the lowest (kcal/mol)
1	C4-C5-S6-C7 -44°; C5-S6-C7-C8 -130°; S6-C7-C8-N9 -179°; C10-C11-C12-S13 175°; C11-C12-S13-C14 -124°; C16 on C17 equatorial; C14 on C22 equatorial	0.00
2	C4-C5-S6-C7 89°; C5-S6-C7-C8 -82°; S6-C7-C8-N9 -82°; C10-C11-C12-S13 167°; C11-C12-S13-C14 74°; C16 on C17 equatorial; C14 on C22 equatorial	1.42
3	C4-C5-S6-C7 79°; C5-S6-C7-C8 -174°; S6-C7-C8-N9 41°; C10-C11-C12-S13 59°; C11-C12-S13-C14 57°; C16 on C17 equatorial; C14 on C22 equatorial	2.58
4	C4-C5-S6-C7 33°; C5-S6-C7-C8 52°; S6-C7-C8-N9 173°; C10-C11-C12-S13 179°; C11-C12-S13-C14 -71°; C16 on C17 equatorial; C14 on C22 equatorial	3.36
5	C4-C5-S6-C7 -120°; C5-S6-C7-C8 81°; S6-C7-C8-N9 -75°; C10-C11-C12-S13 61°; C11-C12-S13-C14 70°; C16 on C17 equatorial; C14 on C22 equatorial	3.38

### c1cncc(SC[C@@H]2NC[C@@H]2CS[C@H]2CC[C@H]3CSCC[C@@H]32)c1

conformer	shape	energy above the lowest (kcal/mol)
1	C4-C5-S6-C7 72°; C5-S6-C7-C8 95°; S6-C7-C8-N9 -46°; C10-C11-C12-S13 -41°; C11-C12-S13-C14 -177°; C16 on C17 equatorial; C14 on C22 equatorial	0.00
2	C4-C5-S6-C7 57°; C5-S6-C7-C8 71°; S6-C7-C8-N9 -174°; C10-C11-C12-S13 -176°; C11-C12-S13-C14 -175°; C16 on C17 equatorial; C14 on C22 equatorial	0.06
3	C4-C5-S6-C7 105°; C5-S6-C7-C8 159°; S6-C7-C8-N9 -75°; C10-C11-C12-S13 74°; C11-C12-S13-C14 67°; C16 on C17 equatorial; C14 on C22 equatorial	0.79
4	C4-C5-S6-C7 -167°; C5-S6-C7-C8 169°; S6-C7-C8-N9 -70°; C10-C11-C12-S13 -175°; C11-C12-S13-C14 -69°; C16 on C17 equatorial; C14 on C22 equatorial	1.39
5	C4-C5-S6-C7 8°; C5-S6-C7-C8 162°; S6-C7-C8-N9 27°; C10-C11-C12-S13 85°; C11-C12-S13-C14 -175°; C16 on C17 equatorial; C14 on C22 equatorial	1.43

### c1cncc(SC[C@@H]2NC[C@@H]2CS[C@H]2CC[C@H]3CSCC[C@H]32)c1

conformer	shape	energy above the lowest (kcal/mol)
1	C4-C5-S6-C7 -167°; C5-S6-C7-C8 162°; S6-C7-C8-N9 35°; C10-C11-C12-S13 -173°; C11-C12-S13-C14 166°	0.00
2	C4-C5-S6-C7 -59°; C5-S6-C7-C8 -170°; S6-C7-C8-N9 44°; C10-C11-C12-S13 -170°; C11-C12-S13-C14 -63°; C16 on C17 axial; C14 on C22 equatorial	0.58
3	C4-C5-S6-C7 -156°; C5-S6-C7-C8 70°; S6-C7-C8-N9 -175°; C10-C11-C12-S13 -176°; C11-C12-S13-C14 -158°	2.46
4	C4-C5-S6-C7 -179°; C5-S6-C7-C8 -178°; S6-C7-C8-N9 -58°; C10-C11-C12-S13 -168°; C11-C12-S13-C14 -79°; C16 on C17 axial; C14 on C22 equatorial	2.82
5	C4-C5-S6-C7 -167°; C5-S6-C7-C8 167°; S6-C7-C8-N9 -75°; C10-C11-C12-S13 92°; C11-C12-S13-C14 -71°	3.56

### c1cncc(SCc2ncco2)c1

conformer	shape	energy above the lowest (kcal/mol)
1	C4-C5-S6-C7 95°; C5-S6-C7-C8 -55°; S6-C7-C8-N9 107°	0.00
2	C4-C5-S6-C7 -99°; C5-S6-C7-C8 -62°; S6-C7-C8-N9 109°	0.01
3	C4-C5-S6-C7 91°; C5-S6-C7-C8 52°; S6-C7-C8-N9 76°	0.46
4	C4-C5-S6-C7 -95°; C5-S6-C7-C8 60°; S6-C7-C8-N9 88°	0.58
5	C4-C5-S6-C7 120°; C5-S6-C7-C8 89°; S6-C7-C8-N9 -100°	0.66